**Calculated geometry (isolated molecules, Å, at the energy minimum)**

34
C13H16N2O2S
C 3.4535 0.4474 0.6275
C -3.1088 -0.8299 0.2900
C -0.2020 1.3499 0.1812
H 3.0488 0.5612 -2.2146
C 0.9856 1.1280 -2.3255
C 2.3299 1.1177 -1.6078
H 0.8057 -0.3523 2.0796
N -3.6853 -1.2670 1.3860
C 2.1981 0.4831 -0.2368
S -0.2675 2.1204 -1.4719
H -0.7775 2.0222 0.8161
H 0.6105 0.1113 -2.4478
C -4.2972 -2.3013 -1.0903
H 2.7017 2.1413 -1.5099
H 3.9381 1.4267 0.5927
H -5.6364 -3.5187 0.1000
H 1.1427 1.1840 2.8655
H 3.0435 -0.8941 2.2972
C 2.9262 0.1594 2.0499
C -4.8910 -2.7365 0.0977
H 4.1799 -0.2903 0.2895
N -4.6006 -2.2381 1.2913
C 1.2306 1.2347 0.6780
H -4.5714 -2.7386 -2.0388
H 1.5990 2.2646 0.7505
O -2.2443 0.2272 0.4881
H 1.0593 1.5857 -3.3117
H -2.8480 -0.8858 -1.8507
O -0.5316 -0.9961 -0.3299
H 1.8250 -0.5377 -0.3571
C 1.4254 0.5446 2.0306
C -3.3636 -1.3000 -0.9979
H 3.4760 0.7263 2.7988
C -0.9541 0.0504 0.0805

Structure: O=C(Oc1cccnn1)[C@@H]1SCC[C@H]2CCC[C@@H]21

22
C10H7N3O2
O 0.2371 0.0776 -0.6653
N -0.4719 1.4629 -3.7927
C 1.1478 -3.0962 1.7901
N -0.3563 -2.2109 3.4482
H -1.3567 -0.4803 2.9366
C 0.5246 -3.1264 3.0327
C -0.6409 -1.2204 2.6049
C -0.4863 2.7628 -3.5304
H 1.3006 -1.9938 -0.0578
H -0.6723 3.3981 -4.3844
O -1.3155 0.8545 0.7858
C -0.0463 2.4167 -1.2291
C -0.4740 0.0486 0.4976
C -0.0536 1.0675 -1.5816
N -0.2545 0.6019 -2.7945
H 0.7393 -3.9251 3.7306
H 0.1232 2.7298 -0.2119
H 1.8481 -3.8706 1.5150
C 0.8482 -2.0595 0.9202
C -0.2769 3.2972 -2.2574
H -0.2958 4.3645 -2.0956
C -0.0679 -1.0990 1.3389

Structure: O=C(Oc1cccnn1)c1cccnc1

20
C8H5N5O2
N 2.0099 -1.0803 -2.7232
O -1.0913 1.6160 0.0959
N 1.1589 0.3805 -1.0397
C -0.3136 0.9879 2.2387
N 0.8616 -1.0323 -3.3993
N -0.9585 -1.6049 1.4949
C 2.1083 -0.3776 -1.5998
C 0.0270 0.4174 -1.7188
H -0.0783 2.0178 2.4572
H -1.0382 -0.2462 -3.4829
C -0.1207 -0.2837 -2.9156
H 0.2692 0.1204 4.1119
C -1.0931 1.2888 -1.2342
C -0.8370 0.6249 0.9980
O -1.8863 1.7776 -1.9779
N -1.1662 -0.5973 0.6413
C -0.1271 -0.0443 3.1213
H -0.3251 -2.1939 3.3331
H 3.0603 -0.4354 -1.0925
C -0.4599 -1.3353 2.6916

Structure: O=C(Oc1cccnn1)c1cnncn1

19
C8H5N3O2S
O -0.2659 0.1607 0.5853
H -2.0193 1.7878 -2.8180
C -2.6477 1.5771 0.4374
C 2.4482 -2.2313 0.3016
H 4.1108 -2.1455 1.6874
C -1.8578 1.3223 -0.6583
H -2.4610 1.3061 1.4631
O 0.1123 0.4370 -1.6337
H 2.8080 -3.0909 -0.2434
H 0.6372 -1.9397 -0.8384
N 1.6364 -0.0501 1.7639
C -2.4525 1.8568 -1.8314
S -4.0152 2.4266 -0.0729
C -0.5760 0.6085 -0.6650
C 0.9269 -0.5121 0.7582
C 3.1733 -1.7091 1.3747
N 2.7810 -0.6599 2.0847
N -3.6053 2.4690 -1.6684
C 1.2666 -1.6133 -0.0269

Structure: O=C(Oc1cccnn1)c1cnsc1

25
C10H12O3
H -0.5611 1.3848 -2.9012
H 1.1973 2.6479 -4.6019
O 0.8771 1.0456 -0.3054
C 0.4877 -1.3997 1.3816
C 1.3695 2.3614 -3.5800
H -0.2203 -3.4525 1.6744
C -0.3376 -0.0745 1.3583
C -1.8384 -1.9622 1.5885
C 0.4426 1.7010 -2.7020
C 2.5052 2.5568 -2.8753
O 2.3660 2.0657 -1.6053
H 1.4201 -1.2812 1.9280
H 3.4558 3.0012 -3.0989
O -1.2346 0.4310 -0.8323
C -0.3407 0.4839 -0.0364
C 1.1199 1.5611 -1.5364
H 0.7467 -1.6961 0.3643
H -2.6447 -2.4341 2.1472
H -1.8439 -0.2463 2.8885
H -0.3682 -2.4160 3.0915
H -2.5178 0.1079 1.2950
H -1.9996 -2.1597 0.5269
C -0.4504 -2.4405 2.0029
C -1.7521 -0.4558 1.8221
H 0.1214 0.6703 2.0060

Structure: O=C(Oc1ccco1)C1CCCC1